Calculated conformers (gas phase, atoms numbered as in the SMILES, hydrogens last, from a machine-learned potential, ±0.4 kJ/mol):

**C#C[C@H]1CCC(=O)[C@H](C(=O)OC)C1**

conformer	shape	relative energy (kJ/mol)
1	C6-C8-C9-O10 -98°; C8-C9-O11-C12 -175°	0.0
2	C6-C8-C9-O10 96°; C8-C9-O11-C12 176°	4.1
3	C6-C8-C9-O10 -137°; C8-C9-O11-C12 178°	4.5
4	C6-C8-C9-O10 -25°; C8-C9-O11-C12 178°	4.9
5	C6-C8-C9-O10 -90°; C8-C9-O11-C12 -175°	18.1

**C#C[C@H]1CCC(=O)[C@H](C(C)(C)C)C1**

conformer	shape	relative energy (kJ/mol)
1	C6-C8-C9-C10 57°	0.0
2	C6-C8-C9-C10 -62°	15.3
3	C6-C8-C9-C10 70°	15.9
4	C6-C8-C9-C10 62°	17.0
5	C6-C8-C9-C10 58°	23.5

**C#C[C@H]1CCC(=O)[C@@H](C(C)=O)C1**

conformer	shape	relative energy (kJ/mol)
1	C6-C8-C9-C10 -72°	0.0
2	C6-C8-C9-C10 73°	3.3
3	C6-C8-C9-C10 -78°	13.4
4	C6-C8-C9-C10 52°	17.5